Electron affinities of radicals (computed, gas phase, 298.15 K, from a machine-learned potential, ±2 kJ/mol):

radical	anion	electron affinity (kJ/mol)
CS(=O)[C]1C=CCC=C1	CS(=O)[C-]1C=CCC=C1	141.4
CS(=O)(=O)[C]1C=CCC=C1	CS(=O)(=O)[C-]1C=CCC=C1	175.8
[CH2]S(=O)C1C=CCC=C1	[CH2-]S(=O)C1C=CCC=C1	177.9
CS(=O)C1C=CC([CH]C#N)C=C1	CS(=O)C1C=CC([CH-]C#N)C=C1	195.6
CS(=O)[C]1C=CC(CC#N)C=C1	CS(=O)[C-]1C=CC(CC#N)C=C1	196.3
[CH2]S(=O)C1C=CC(CC#N)C=C1	[CH2-]S(=O)C1C=CC(CC#N)C=C1	209.6
CP(C)C1C=CC(C[O])C=C1	CP(C)C1C=CC(C[O-])C=C1	215.1
[CH2]S(=O)(=O)C1C=CCC=C1	[CH2-]S(=O)(=O)C1C=CCC=C1	223.9